# Bond lengths and angles (computed, isolated molecules, atoms numbered as in the SMILES, hydrogens last)

## C(#C[C@@H]1NC[C@H]2CC[C@H]2S1)c1ccncc1

bond,length (Å)
C1#C2,1.208
C2-C3,1.457
C3-N4,1.441
N4-C5,1.458
C5-C6,1.526
C6-C7,1.549
C7-C8,1.548
C8-C9,1.543
C9-S10,1.798
C1-C11,1.429
C11:C12,1.396
C12:C13,1.388
C13:N14,1.336
N14:C15,1.336
C15:C16,1.388
S10-C3,1.848
C16:C11,1.396
C9-C6,1.547
C3-H17,1.092
N4-H18,1.013
C5-H19,1.093
C5-H20,1.090
C6-H21,1.090
C7-H22,1.089
C7-H23,1.088
C8-H24,1.089
C8-H25,1.087
C9-H26,1.090
C12-H27,1.080
C13-H28,1.082
C15-H29,1.082
C16-H30,1.080

angle,value (degrees)
C2-C1-C11,179.5
C1-C2-C3,178.2
C2-C3-N4,111.5
C2-C3-S10,105.9
N4-C3-S10,114.8
C3-N4-C5,112.1
N4-C5-C6,115.8
C5-C6-C7,111.2
C5-C6-C9,113.6
C7-C6-C9,86.9
C6-C7-C8,88.6
C7-C8-C9,87.1
C8-C9-S10,123.8
C8-C9-C6,88.9

## C(#CC1NCCCN1)c1cccc2ncncc12

bond,length (Å)
C1#C2,1.208
C2-C3,1.464
C3-N4,1.450
N4-C5,1.464
C5-C6,1.525
C6-C7,1.520
C7-N8,1.462
C1-C9,1.428
C9:C10,1.379
C10:C11,1.411
C11:C12,1.371
C12:C13,1.414
C13:N14,1.363
N14:C15,1.309
C15:N16,1.360
N16:C17,1.313
C17:C18,1.414
N8-C3,1.466
C18:C9,1.426
C18:C13,1.410
C3-H19,1.101
N4-H20,1.014
C5-H21,1.094
C5-H22,1.089
C6-H23,1.091
C6-H24,1.091
C7-H25,1.101
C7-H26,1.089
N8-H27,1.012
C10-H28,1.080
C11-H29,1.081
C12-H30,1.080
C15-H31,1.082
C17-H32,1.084

angle,value (degrees)
C2-C1-C9,178.7
C1-C2-C3,178.4
C2-C3-N4,110.6
C2-C3-N8,108.9
N4-C3-N8,111.7
C3-N4-C5,110.6
N4-C5-C6,113.1
C5-C6-C7,109.5
C6-C7-N8,108.7
C7-N8-C3,110.3
C1-C9-C10,121.2
C1-C9-C18,119.9
C10-C9-C18,118.9
C9-C10-C11,120.7